Computed reaction thermochemistry (gas phase, 298.15 K, machine-learned potential, ±0.04 eV)

{"reaction": "O=C(OC[N+](=O)[O-])c1cccc(O)c1 + O ⇌ O=C(O)c1cccc(O)c1 + O=[N+]([O-])CO", "delta_h_ev": -0.006, "delta_g_ev": -0.098}
{"reaction": "O=C(OC[N+](=O)[O-])c1cccc(O)c1 + ClCl ⇌ O=C(OC[N+](=O)[O-])c1cccc(O)c1Cl + Cl", "delta_h_ev": -1.081, "delta_g_ev": -1.042}
{"reaction": "O=C(OC[N+](=O)[O-])c1cccc(O)c1 + 3 [H][H] ⇌ NCOC(=O)c1cccc(O)c1 + 2 O", "delta_h_ev": -4.811, "delta_g_ev": -4.689}
{"reaction": "O=C(OC[N+](=O)[O-])c1cccc(O)c1 + ClCl ⇌ O=C(OC[N+](=O)[O-])c1cc(O)ccc1Cl + Cl", "delta_h_ev": -1.011, "delta_g_ev": -0.986}